## Calculated tautomeric equilibria (isolated molecules, 298.15 K, from a machine-learned potential, ±1.5 kJ/mol)

| tautomer A | tautomer B | ΔH (A to B) (kJ/mol) | ΔG (A to B) (kJ/mol) |
| --- | --- | --- | --- |
| CN(C)c1cc(N)no1 | CN(C)c1cc(=N)[nH]o1 | 72.6 | 73.1 |
| ON=Cc1cn[nH]c1 | O=NCc1cn[nH]c1 | 81.8 | 77.4 |
| ON=Cc1cn[nH]c1 | ONC=C1C=NN=C1 | 127.7 | 125.8 |
| O=C(O)CCCS | OC(O)=CCCS | 109.2 | 105.5 |
| CCCCC(=O)OC | CCCC=C(O)OC | 119.5 | 118.1 |
| CC(=N)CCl | C=C(N)CCl | 12.9 | 14.6 |
| CC(=N)CCl | CC(N)=CCl | 0.9 | 2.2 |
| O=CC1CCCSC1 | OC=C1CCCSC1 | 33.6 | 34.2 |
| O=NC(Cl)C[N+](=O)[O-] | O=NC(Cl)C=[N+]([O-])O | 50.8 | 47.3 |
| O=NC(Cl)C[N+](=O)[O-] | O=[N+]([O-])C=C(Cl)NO | -24.4 | -23.5 |
| O=NC(Cl)C[N+](=O)[O-] | O=[N+]([O-])CC(Cl)=NO | -74.5 | -75.2 |
| O=NC(Cl)C[N+](=O)[O-] | [O-][N+](O)=CC(Cl)=NO | -30.3 | -28.0 |